Geometry, computed (gas phase, Å, at the energy minimum):

51
C17H27NO4S2
C -1.6628 0.4170 0.4155
H 1.7531 -4.6370 -0.7276
H 2.3671 -2.6021 -3.2220
H -1.2786 1.4473 2.9369
S -0.8035 -0.9948 1.1249
S -4.1601 1.6752 0.1651
H 1.2043 -0.7298 -4.8964
C 3.0939 -2.9501 -0.6609
H 3.1168 -1.0301 -3.4841
C -1.4519 2.2638 2.2360
O -0.5098 -0.7004 2.4937
H -3.5751 -0.5705 0.3589
H 1.3377 1.9512 2.5964
H 4.1347 -1.1015 -1.1759
O 0.3485 1.7472 0.8007
C 0.8350 -0.1294 -1.8329
H -3.0198 3.7749 0.4855
H 0.6655 0.7587 -1.2426
C 2.0203 -1.0508 -1.6744
H 3.0840 -0.9434 0.2199
C -1.0826 1.7633 0.8389
C 2.2178 -1.5299 -3.1178
C 0.6878 -1.4565 -1.0604
H -4.5395 3.6690 1.3608
H 3.7231 -3.2849 0.1646
H 0.5421 -3.2070 -2.3082
C -2.8812 2.8036 2.4156
H -0.4420 -3.3167 -0.8567
H -1.5608 0.2890 -0.6643
H 3.5432 -3.3621 -1.5655
C -3.6217 3.1320 1.1278
H -0.5784 4.2039 1.8596
C 3.1685 -1.3987 -0.7647
O -1.5847 -2.1420 0.7842
H -3.2491 0.2422 1.8772
H -3.4780 2.0962 2.9915
H 1.6008 3.2595 1.4208
H 1.1937 -0.3221 0.6396
C -0.3486 3.3014 2.4313
C 0.9882 -1.0609 -3.8843
N 0.6426 -1.1316 0.3747
C 0.8594 2.5883 1.8503
H -2.8351 3.7164 3.0142
O 0.4834 0.0592 -3.1576
H 0.2200 -1.8357 -3.9221
C 0.4995 -2.9473 -1.2536
H 1.4274 -3.5346 0.5884
C -3.1376 0.3237 0.7971
H -1.4316 2.4880 0.0957
H -0.2092 3.5782 3.4744
C 1.6834 -3.5794 -0.4682

Structure: O=S(=O)(N[C@]12CCCC[C@@]13CCO[C@H]32)[C@H]1CSCC[C@@H]2CCO[C@H]21

27
C9H16O2
H 0.7214 -3.8607 -1.8491
H 1.3286 1.4601 -0.7235
C -2.1256 2.9500 1.2404
H -1.5204 0.3578 -0.9782
H 2.8199 -2.8741 -1.5630
O 2.7759 -0.3663 -1.6296
C 2.2220 -0.9972 -0.7508
O 1.4673 -3.2241 -0.0245
H 0.8998 -1.0203 1.0098
H -3.0079 3.3417 0.7351
C -2.1005 0.9536 -0.2745
C 0.9173 0.8927 0.1067
H -0.3295 0.9312 1.8324
H -0.3584 -3.9824 -0.4411
H -2.4322 0.2938 0.5301
H -2.9861 1.3235 -0.7906
C 1.2835 -0.3883 0.2193
C 2.5213 -2.4823 -0.5865
H 0.4816 2.4514 1.4656
H -0.0496 -2.4012 -1.1875
H -2.4641 2.3478 2.0857
H -0.9538 2.7401 -0.5362
C -0.0307 1.5953 1.0170
C 0.3918 -3.3687 -0.9299
C -1.2831 2.1064 0.2932
H 3.3682 -2.5723 0.0957
H -1.5569 3.7924 1.6339

Structure: COCC(=O)/C=C/CC(C)C

27
C9H16O2
C -1.4914 0.9308 -2.6019
C 1.2169 -0.2119 -0.1637
H -0.3338 -1.2010 -4.7642
C 0.5354 0.3624 -1.1676
C 0.6860 -0.8349 1.0845
C 1.0155 -0.0009 2.3329
H 1.1572 -1.8156 1.1969
C -0.9091 -0.9262 -3.8856
C 0.3022 1.3445 2.3040
H 0.8789 -0.2107 4.4844
H -2.5356 0.6085 -2.6477
H -1.9608 -1.1788 -4.0457
H 1.0790 0.7380 -2.0243
H -0.5386 -1.4895 -3.0242
H 0.5532 1.9321 3.1872
H 0.5743 1.9244 1.4226
H 2.0964 0.1757 2.3461
H -0.3909 -0.9739 1.0222
H 1.1753 -1.7308 3.6375
H -1.4634 2.0212 -2.6410
H -0.7781 1.1976 2.2816
H 2.2989 -0.2273 -0.2618
O -1.6974 0.3659 -0.3080
C -0.9340 0.5078 -1.2451
H -0.4280 -0.9928 3.5966
C 0.6425 -0.7811 3.5864
O -0.7507 0.4664 -3.7021

Structure: COCC(=O)/C=C\CC(C)C

17
C5H3F3N4O2
H -0.0619 3.7338 0.4043
F -1.9653 0.6938 -2.3125
N -0.2524 1.8536 -0.4395
H 0.4428 -4.0973 0.6758
N 0.4879 2.3190 1.7727
C 0.5743 -1.2601 1.4782
O -0.3743 -0.3459 -1.1347
O 0.6409 -3.4374 1.3449
N 0.3539 -2.2457 0.6953
F 0.0710 0.8019 -3.0012
C -0.8145 0.0481 -2.3743
C -0.0992 0.5849 -0.1916
F -0.9890 -1.0617 -3.0640
C 0.3589 0.1244 1.0656
N 0.6387 1.0157 2.0108
C 0.0549 2.6743 0.5772
H 0.9334 -1.4012 2.4929

Structure: O/N=C/c1nncnc1OC(F)(F)F

28
C16H10N2
C -4.7732 0.6894 0.8415
C 1.9168 0.3798 -0.4236
C -4.7680 -1.6774 1.1508
C 3.3113 2.6671 -0.9985
N -3.4615 -1.7828 0.9087
N 1.2413 1.5605 -0.4469
H 3.8024 3.6035 -1.2190
C -1.3958 -0.7489 0.3682
C 3.3068 0.2889 -0.6825
C 1.9255 2.6470 -0.7240
C -3.4143 0.6062 0.5860
H 3.7275 -3.0643 -0.3205
C -2.7978 -0.6490 0.6301
H 5.0618 1.4480 -1.1790
H 5.0143 -1.0205 -0.8414
H -6.5295 -0.4638 1.3361
C 3.2363 -2.1025 -0.3524
C -5.4694 -0.4770 1.1310
H 1.3649 3.5740 -0.7360
C 3.9522 -0.9699 -0.6414
C -0.2081 -0.7534 0.1375
H -2.8217 1.4788 0.3543
H 1.2939 -2.9202 0.1316
C 3.9995 1.4857 -0.9764
C 1.8541 -2.0246 -0.0949
H -5.2800 -2.6052 1.3716
C 1.1892 -0.8140 -0.1254
H -5.2785 1.6443 0.8144

Structure: C(#Cc1cccc2cccnc12)c1ccccn1

26
C11H10N2O2S
H -0.6155 -3.5962 -2.6221
C -0.2618 1.8031 0.4351
C 0.7083 2.6158 1.0248
O -0.9166 -4.5824 -0.0117
C 0.8032 -0.3728 1.1286
C -0.0409 0.3516 0.2732
C -1.4546 2.3773 -0.0116
C -1.6738 3.7391 0.1413
N -0.5732 -1.5353 -0.9464
H 0.3027 -5.1321 -2.4924
H 1.3038 0.1161 1.9508
H 1.2508 4.6014 1.6180
O 1.5602 -4.4424 -0.0039
H -2.1979 1.7455 -0.4742
S 0.2917 -3.9917 -0.4979
C 0.2889 -4.0704 -2.2554
N -0.7003 -0.2296 -0.7375
H 1.6497 2.1937 1.3487
C 0.9602 -1.7176 0.8964
H -2.6026 4.1730 -0.2005
H -0.8759 5.6046 0.8464
H 1.6012 -2.3541 1.4879
H 1.1801 -3.5790 -2.6341
C 0.4887 3.9801 1.1698
C 0.2275 -2.2414 -0.1654
C -0.7042 4.5438 0.7319

Structure: CS(=O)(=O)c1ccc(-c2ccccc2)nn1